Computed bond dissociation enthalpy by substituent (gas phase, 298.15 K, ±2 kJ/mol):

substituent	molecule	product	bond dissociation enthalpy (kJ/mol)
ethyl	CCc1cc[nH]c(=O)c1	CCC1=CC(=O)[N]C=C1 + [H]	404
benzyl	O=c1cc(Cc2ccccc2)cc[nH]1	O=C1C=C(Cc2ccccc2)C=C[N]1 + [H]	405
propynyl	CC#Cc1cc[nH]c(=O)c1	CC#CC1=CC(=O)[N]C=C1 + [H]	404
nitro	O=c1cc([N+](=O)[O-])cc[nH]1	O=C1C=C([N+](=O)[O-])C=C[N]1 + [H]	410
aminomethyl	NCc1cc[nH]c(=O)c1	NCC1=CC(=O)[N]C=C1 + [H]	404
allyl	C=CCc1cc[nH]c(=O)c1	C=CCC1=CC(=O)[N]C=C1 + [H]	404
methylsulfonyl	CS(=O)(=O)c1cc[nH]c(=O)c1	CS(=O)(=O)C1=CC(=O)[N]C=C1 + [H]	409
phenoxy	O=c1cc(Oc2ccccc2)cc[nH]1	O=C1C=C(Oc2ccccc2)C=C[N]1 + [H]	410